## Bonds broken and formed, calculated (gas phase, 298.15 K, bond dissociation enthalpies in kJ/mol, machine-learned potential, ±2 kJ/mol)

methylsulfonyloxirane (CS(=O)(=O)C1CO1) + chlorine (ClCl) → O=S(=O)(CCl)C1CO1 + hydrogen chloride (Cl)
Broken: C-H in methylsulfonyloxirane (CS(=O)(=O)C1CO1) 438.1, Cl-Cl in chlorine (ClCl) 242.0
Formed: C-Cl in O=S(=O)(CCl)C1CO1 343.4, H-Cl in hydrogen chloride (Cl) 431.1
ΔH = 680.1 - 774.5 = -94.4 kJ/mol